Relaxed molecules: calculated positions (Å); atoms in the order of the SMILES, hydrogens last

atom x y z
C1 -1.082 2.483 0.530
C2 -1.351 2.446 -0.772
C3 -0.484 1.749 -1.775
N4 -0.120 2.648 -2.826
O5 -1.180 0.626 -2.340
C6 -1.427 -0.432 -1.424
C7 -0.164 -1.073 -0.930
C8 0.127 -1.238 0.364
P9 1.651 -2.043 0.931
C10 2.194 -0.775 2.150
C11 0.910 -3.245 2.110
H12 -1.729 2.991 1.230
H13 -0.192 2.009 0.927
H14 -2.247 2.914 -1.167
H15 0.427 1.391 -1.287
H16 -0.953 2.975 -3.299
H17 0.444 2.162 -3.511
H18 -2.016 -1.156 -1.987
H19 -2.023 -0.085 -0.576
H20 0.533 -1.416 -1.688
H21 -0.579 -0.874 1.111
H22 3.012 -1.179 2.747
H23 2.562 0.103 1.621
H24 1.383 -0.478 2.816
H25 0.198 -2.766 2.784
H26 1.703 -3.702 2.701
H27 0.402 -4.034 1.556

Bonds of each atom but hydrogen, with their lengths:
C1: C2 1.330, H12 1.080, H13 1.084
C2: C1 1.330, C3 1.498, H14 1.085
C3: C2 1.498, N4 1.430, O5 1.437, H15 1.094
N4: C3 1.430, H16 1.012, H17 1.012
O5: C3 1.437, C6 1.421
C6: O5 1.421, C7 1.500, H18 1.090, H19 1.093
C7: C6 1.500, C8 1.337, H20 1.085
C8: C7 1.337, P9 1.814, H21 1.090
P9: C8 1.814, C10 1.841, C11 1.840
C10: P9 1.841, H22 1.090, H23 1.089, H24 1.091
C11: P9 1.840, H25 1.091, H26 1.089, H27 1.090

Double bonds: C1=C2, C7=C8

SMILES: C=C[C@H](N)OC/C=C/P(C)C

---

atom x y z
C1 -0.518 -1.214 2.990
C2 -0.671 -0.764 1.882
C3 -0.776 -0.281 0.508
C4 0.543 -0.398 -0.226
O5 1.372 -1.386 0.171
C6 0.901 0.365 -1.262
C7 0.041 1.445 -1.805
F8 -1.215 1.039 -2.070
F9 0.548 1.921 -2.945
F10 -0.088 2.493 -0.968
H11 -0.411 -1.587 3.978
H12 -1.525 -0.873 -0.023
H13 -1.119 0.751 0.497
H14 1.072 -1.720 1.026
H15 1.847 0.209 -1.752

Bonds of each atom but hydrogen, with their lengths:
C1: C2 1.206, H11 1.061
C2: C1 1.206, C3 1.460
C3: C2 1.460, C4 1.514, H12 1.092, H13 1.088
C4: C3 1.514, O5 1.349, C6 1.336
O5: C4 1.349, H14 0.966
C6: C4 1.336, C7 1.484, H15 1.077
C7: C6 1.484, F8 1.346, F9 1.335, F10 1.347
F8: C7 1.346
F9: C7 1.335
F10: C7 1.347

Double bond: C4=C6
Triple bond: C1#C2

SMILES: C#CC/C(O)=C\C(F)(F)F

---

atom x y z
O1 0.010 -1.308 -0.149
C2 0.406 -0.211 0.188
C3 -0.492 0.960 0.467
P4 -1.814 1.050 -0.764
O5 -1.347 1.476 -2.077
O6 -2.891 2.006 -0.107
O7 -2.531 -0.344 -0.635
O8 1.692 0.080 0.363
C9 2.602 -1.013 0.143
S10 2.673 -2.180 1.503
H11 0.076 1.887 0.469
H12 -0.939 0.815 1.452
H13 -3.067 2.752 -0.687
H14 -1.864 -1.052 -0.610
H15 2.340 -1.518 -0.780
H16 3.577 -0.548 0.067
H17 1.570 -2.852 1.159

Bonds of each atom but hydrogen, with their lengths:
O1: C2 1.214
C2: O1 1.214, C3 1.502, O8 1.330
C3: C2 1.502, P4 1.809, H11 1.087, H12 1.091
P4: C3 1.809, O5 1.457, O6 1.583, O7 1.573
O5: P4 1.457
O6: P4 1.583, H13 0.961
O7: P4 1.573, H14 0.973
O8: C2 1.330, C9 1.439
C9: O8 1.439, S10 1.793, H15 1.084, H16 1.083
S10: C9 1.793, H17 1.337

Double bonds: O1=C2, P4=O5

SMILES: O=C(CP(=O)(O)O)OCS

---

atom x y z
C1 2.063 0.067 0.612
C2 0.975 -0.996 0.493
C3 1.158 -2.045 1.587
C4 1.044 -1.667 -0.876
C5 -0.396 -0.364 0.692
O6 -0.634 0.622 -0.290
C7 -1.910 1.233 -0.148
B8 -2.056 2.321 -1.284
O9 -1.049 2.516 -2.174
O10 -3.196 3.055 -1.360
H11 1.946 0.833 -0.153
H12 2.025 0.553 1.588
H13 3.048 -0.385 0.497
H14 2.128 -2.532 1.486
H15 1.111 -1.591 2.578
H16 0.388 -2.815 1.528
H17 0.273 -2.433 -0.974
H18 0.904 -0.941 -1.675
H19 2.015 -2.145 -1.014
H20 -0.453 0.092 1.689
H21 -1.175 -1.137 0.631
H22 -2.009 1.686 0.846
H23 -2.704 0.480 -0.225
H24 -0.325 1.915 -1.970
H25 -3.172 3.678 -2.090

Bonds of each atom but hydrogen, with their lengths:
C1: C2 1.526, H11 1.089, H12 1.091, H13 1.090
C2: C1 1.526, C3 1.527, C4 1.526, C5 1.523
C3: C2 1.527, H14 1.090, H15 1.091, H16 1.091
C4: C2 1.526, H17 1.091, H18 1.089, H19 1.091
C5: C2 1.523, O6 1.412, H20 1.098, H21 1.099
O6: C5 1.412, C7 1.422
C7: O6 1.422, B8 1.580, H22 1.097, H23 1.097
B8: C7 1.580, O9 1.358, O10 1.358
O9: B8 1.358, H24 0.963
O10: B8 1.358, H25 0.960

SMILES: CC(C)(C)COCB(O)O

---

atom x y z
C1 0.412 1.057 1.485
N2 0.527 0.247 0.285
C3 0.478 1.102 -0.891
C4 -0.522 -0.758 0.271
C5 -0.366 -1.793 -0.816
F6 -0.844 -1.325 -2.037
H7 -0.539 1.611 1.525
H8 0.478 0.423 2.367
H9 1.227 1.777 1.516
H10 -0.484 1.629 -0.976
H11 0.626 0.519 -1.794
H12 1.273 1.844 -0.821
H13 -0.484 -1.286 1.226
H14 -1.526 -0.308 0.184
H15 0.683 -2.054 -0.949
H16 -0.942 -2.685 -0.573

Bonds of each atom but hydrogen, with their lengths:
C1: N2 1.452, H7 1.101, H8 1.088, H9 1.088
N2: C1 1.452, C3 1.455, C4 1.453
C3: N2 1.455, H10 1.100, H11 1.085, H12 1.090
C4: N2 1.453, C5 1.509, H13 1.092, H14 1.104
C5: C4 1.509, F6 1.392, H15 1.089, H16 1.089
F6: C5 1.392

SMILES: CN(C)CCF

---

atom x y z
C1 -0.193 -1.269 -1.793
C2 0.175 -0.532 -0.523
C3 -0.731 0.648 -0.238
C4 -0.452 1.307 1.103
N5 -0.719 0.368 2.193
O6 1.510 0.011 -0.657
N7 2.452 -0.920 -0.183
O8 3.547 -0.511 -0.306
H9 0.502 -2.087 -1.975
H10 -0.166 -0.592 -2.646
H11 -1.197 -1.683 -1.706
H12 0.182 -1.205 0.334
H13 -0.622 1.380 -1.041
H14 -1.766 0.296 -0.264
H15 0.600 1.586 1.150
H16 -1.035 2.231 1.174
H17 -1.715 0.240 2.310
H18 -0.367 0.730 3.068

Bonds of each atom but hydrogen, with their lengths:
C1: C2 1.514, H9 1.089, H10 1.089, H11 1.089
C2: C1 1.514, C3 1.515, O6 1.447, H12 1.090
C3: C2 1.515, C4 1.520, H13 1.092, H14 1.094
C4: C3 1.520, N5 1.463, H15 1.089, H16 1.095
N5: C4 1.463, H17 1.011, H18 1.010
O6: C2 1.447, N7 1.407
N7: O6 1.407, O8 1.175
O8: N7 1.175

Double bond: N7=O8

SMILES: C[C@H](CCN)ON=O

---

atom x y z
N1 -0.333 -3.381 0.605
C2 -0.359 -2.332 0.119
C3 -0.394 -0.989 -0.444
Br4 0.478 -1.017 -2.186
C5 0.283 0.018 0.468
C6 -0.024 1.426 0.028
O7 -0.990 1.748 -0.607
O8 0.899 2.292 0.473
H9 -1.420 -0.692 -0.643
H10 -0.111 -0.096 1.482
H11 1.357 -0.146 0.513
H12 0.612 3.170 0.191

Bonds of each atom but hydrogen, with their lengths:
N1: C2 1.156
C2: N1 1.156, C3 1.457
C3: C2 1.457, Br4 1.948, C5 1.518, H9 1.087
Br4: C3 1.948
C5: C3 1.518, C6 1.507, H10 1.094, H11 1.087
C6: C5 1.507, O7 1.200, O8 1.342
O7: C6 1.200
O8: C6 1.342, H12 0.966

Double bond: C6=O7
Triple bond: N1#C2

SMILES: N#C[C@H](Br)CC(=O)O

---

atom x y z
C1 -1.972 0.993 -2.241
C2 -0.894 1.427 -1.590
C3 -0.681 1.301 -0.110
S4 1.114 0.930 0.250
C5 1.468 -0.358 -0.879
C6 2.470 -1.233 -0.691
Si7 3.520 -1.301 0.840
N8 -1.636 0.464 0.559
C9 -1.696 0.735 1.985
C10 -1.461 -0.961 0.324
H11 -2.773 0.488 -1.721
H12 -2.073 1.156 -3.304
H13 -0.110 1.950 -2.122
H14 -0.762 2.300 0.325
H15 0.853 -0.375 -1.773
H16 2.646 -1.942 -1.493
H17 4.543 -2.352 0.671
H18 2.687 -1.622 2.017
H19 4.199 -0.013 1.091
H20 -0.760 0.475 2.497
H21 -1.907 1.790 2.151
H22 -2.501 0.149 2.423
H23 -0.570 -1.354 0.830
H24 -2.336 -1.487 0.701
H25 -1.368 -1.161 -0.740

Bonds of each atom but hydrogen, with their lengths:
C1: C2 1.332, H11 1.080, H12 1.080
C2: C1 1.332, C3 1.501, H13 1.082
C3: C2 1.501, S4 1.868, N8 1.435, H14 1.093
S4: C3 1.868, C5 1.749
C5: S4 1.749, C6 1.343, H15 1.085
C6: C5 1.343, Si7 1.858, H16 1.085
Si7: C6 1.858, H17 1.476, H18 1.477, H19 1.477
N8: C3 1.435, C9 1.453, C10 1.455
C9: N8 1.453, H20 1.098, H21 1.089, H22 1.088
C10: N8 1.455, H23 1.097, H24 1.088, H25 1.087

Double bonds: C1=C2, C5=C6

SMILES: C=C[C@H](S/C=C\[SiH3])N(C)C